Conformers, computed (isolated molecules, atoms numbered as in the SMILES, hydrogens last, ±0.004 eV)

COC(=O)[C@H]1CCC[C@H](/C=N/O)O1

conformer	shape	energy above the lowest (eV)
1	C1-O2-C3-O4 0°; O2-C3-C5-C6 62°; C8-C9-C10-N11 107°; C10-N11-O12-H26 -178°; C3 on C5 axial; C10 on C9 equatorial	0.000
2	C1-O2-C3-O4 1°; O2-C3-C5-C6 73°; C8-C9-C10-N11 8°; C10-N11-O12-H26 179°	0.155
3	C1-O2-C3-O4 1°; O2-C3-C5-C6 71°; C8-C9-C10-N11 108°; C10-N11-O12-H26 -177°	0.178
4	C1-O2-C3-O4 1°; O2-C3-C5-C6 -100°; C8-C9-C10-N11 110°; C10-N11-O12-H26 -178°	0.182
5	C1-O2-C3-O4 1°; O2-C3-C5-C6 -103°; C8-C9-C10-N11 12°; C10-N11-O12-H26 179°	0.187

COC(=O)[C@H]1CCC[C@@H](/C=N/O)O1

conformer	shape	energy above the lowest (eV)
1	C1-O2-C3-O4 1°; O2-C3-C5-C6 -99°; C8-C9-C10-N11 -109°; C10-N11-O12-H26 179°; C3 on C5 equatorial; C10 on C9 equatorial	0.000
2	C1-O2-C3-O4 1°; O2-C3-C5-C6 75°; C8-C9-C10-N11 -110°; C10-N11-O12-H26 178°; C3 on C5 equatorial; C10 on C9 equatorial	0.003
3	C1-O2-C3-O4 -2°; O2-C3-C5-C6 -159°; C8-C9-C10-N11 -13°; C10-N11-O12-H26 -179°; C3 on C5 equatorial; C10 on C9 equatorial	0.019
4	C1-O2-C3-O4 1°; O2-C3-C5-C6 -93°; C8-C9-C10-N11 -111°; C10-N11-O12-H26 179°	0.230

COC(=O)[C@H]1CCC[C@H](CN[C@H]2Cc3nccnc3CS2)C1

conformer	shape	energy above the lowest (eV)
1	C1-O2-C3-O4 0°; O2-C3-C5-C6 -174°; C8-C9-C10-N11 172°; C9-C10-N11-C12 177°; C10-N11-C12-C13 166°; C3 on C5 axial; C10 on C9 equatorial	0.000
2	C1-O2-C3-O4 0°; O2-C3-C5-C6 -165°; C8-C9-C10-N11 -176°; C9-C10-N11-C12 -60°; C10-N11-C12-C13 -179°; C3 on C5 axial; C10 on C9 equatorial	0.014
3	C1-O2-C3-O4 0°; O2-C3-C5-C6 -173°; C8-C9-C10-N11 64°; C9-C10-N11-C12 -179°; C10-N11-C12-C13 176°; C3 on C5 axial; C10 on C9 equatorial	0.033
4	C1-O2-C3-O4 0°; O2-C3-C5-C6 44°; C8-C9-C10-N11 170°; C9-C10-N11-C12 -174°; C10-N11-C12-C13 -50°; C3 on C5 axial; C10 on C9 equatorial	0.186
5	C1-O2-C3-O4 -3°; O2-C3-C5-C6 170°; C8-C9-C10-N11 -172°; C9-C10-N11-C12 -96°; C10-N11-C12-C13 61°	0.199

COC(=O)[C@H]1CCC[C@H](CN[C@@H]2Cc3nccnc3CS2)C1

conformer	shape	energy above the lowest (eV)
1	C1-O2-C3-O4 0°; O2-C3-C5-C6 49°; C8-C9-C10-N11 63°; C9-C10-N11-C12 -179°; C10-N11-C12-C13 -170°; C3 on C5 axial; C10 on C9 equatorial	0.000
2	C1-O2-C3-O4 -1°; O2-C3-C5-C6 51°; C8-C9-C10-N11 -60°; C9-C10-N11-C12 -170°; C10-N11-C12-C13 -165°; C3 on C5 axial; C10 on C9 equatorial	0.022
3	C1-O2-C3-O4 -1°; O2-C3-C5-C6 177°; C8-C9-C10-N11 174°; C9-C10-N11-C12 -83°; C10-N11-C12-C13 -146°; C3 on C5 axial; C10 on C9 equatorial	0.031
4	C1-O2-C3-O4 -2°; O2-C3-C5-C6 154°; C8-C9-C10-N11 173°; C9-C10-N11-C12 175°; C10-N11-C12-C13 -175°; C3 on C5 equatorial; C10 on C9 axial	0.070
5	C1-O2-C3-O4 1°; O2-C3-C5-C6 78°; C8-C9-C10-N11 65°; C9-C10-N11-C12 -178°; C10-N11-C12-C13 -173°; C3 on C5 equatorial; C10 on C9 axial	0.088

COC(=O)[C@H]1CCC[C@@H](CNc2cncnn2)S1

conformer	shape	energy above the lowest (eV)
1	C1-O2-C3-O4 -2°; O2-C3-C5-C6 165°; C8-C9-C10-N11 -176°; C9-C10-N11-C12 70°; C10-N11-C12-C13 -167°; C3 on C5 equatorial; C10 on C9 equatorial	0.000
2	C1-O2-C3-O4 -2°; O2-C3-C5-C6 164°; C8-C9-C10-N11 61°; C9-C10-N11-C12 -177°; C10-N11-C12-C13 -169°; C3 on C5 equatorial; C10 on C9 equatorial	0.049
3	C1-O2-C3-O4 1°; O2-C3-C5-C6 88°; C8-C9-C10-N11 175°; C9-C10-N11-C12 67°; C10-N11-C12-C13 -168°; hydrogen bond N11-H···O4 2.11 Å	0.050
4	C1-O2-C3-O4 -2°; O2-C3-C5-C6 169°; C8-C9-C10-N11 -59°; C9-C10-N11-C12 -71°; C10-N11-C12-C13 173°; C3 on C5 equatorial; C10 on C9 equatorial	0.070
5	C1-O2-C3-O4 1°; O2-C3-C5-C6 -92°; C8-C9-C10-N11 62°; C9-C10-N11-C12 -174°; C10-N11-C12-C13 -170°; C3 on C5 equatorial; C10 on C9 equatorial	0.073

COC(=O)[C@H]1CCC[C@H](CO)[C@H]2CCC[C@@H]2C1

conformer	shape	energy above the lowest (eV)
1	C1-O2-C3-O4 -1°; O2-C3-C5-C6 159°; C8-C9-C10-O11 60°; C9-C10-O11-H31 178°	0.000
2	C1-O2-C3-O4 1°; O2-C3-C5-C6 84°; C8-C9-C10-O11 56°; C9-C10-O11-H31 66°	0.024
3	C1-O2-C3-O4 1°; O2-C3-C5-C6 -60°; C8-C9-C10-O11 59°; C9-C10-O11-H31 180°	0.029
4	C1-O2-C3-O4 1°; O2-C3-C5-C6 -60°; C8-C9-C10-O11 -62°; C9-C10-O11-H31 -66°	0.035
5	C1-O2-C3-O4 -1°; O2-C3-C5-C6 152°; C8-C9-C10-O11 -68°; C9-C10-O11-H31 -74°	0.042